Conformers of CC(=O)N[C@H]1CC[C@@H]2[C@H]1[C@@H](S(=O)(=O)c1ccoc1)CC[C@H]2O (computed, gas phase, atoms numbered as in the SMILES, hydrogens last, machine-learned potential, ±0.1 kcal/mol)

conformer,shape,ΔE (kcal/mol)
1,C1-C2-N4-C5 -178°; C2-N4-C5-C6 108°; C9-C10-S11-O12 161°; C10-S11-C14-C15 84°; C20-C21-O22-H43 -62°; C7 on C8 axial; C5 on C9 equatorial; S11 on C10 equatorial; O22 on C21 axial; hydrogen bond N4-H···O13 1.88 Å,0.00
2,C1-C2-N4-C5 170°; C2-N4-C5-C6 147°; C9-C10-S11-O12 -92°; C10-S11-C14-C15 -86°; C20-C21-O22-H43 172°; C7 on C8 axial; C5 on C9 equatorial; S11 on C10 equatorial; O22 on C21 axial; hydrogen bond N4-H···O12 2.03 Å,0.19
3,C1-C2-N4-C5 -169°; C2-N4-C5-C6 159°; C9-C10-S11-O12 179°; C10-S11-C14-C15 -81°; C20-C21-O22-H43 49°; hydrogen bond O22-H···O13 1.90 Å,0.45
4,C1-C2-N4-C5 178°; C2-N4-C5-C6 110°; C9-C10-S11-O12 -84°; C10-S11-C14-C15 -88°; C20-C21-O22-H43 174°; C7 on C8 axial; C5 on C9 equatorial; S11 on C10 equatorial; O22 on C21 axial; hydrogen bond N4-H···O12 1.91 Å,0.50
5,C1-C2-N4-C5 -178°; C2-N4-C5-C6 -39°; C9-C10-S11-O12 64°; C10-S11-C14-C15 -88°; C20-C21-O22-H43 -167°; hydrogen bond N4-H···O13 2.23 Å,1.85